Calculated vibrations (gas phase, harmonic)

CC(=O)c1cc(F)cnc1/C=C(/C=N/O)S(C)(=O)=O, C11H11FN2O4S:

Frequencies (harmonic, cm-1): 20, 38, 48, 58, 66, 96, 119, 132, 153, 170, 181, 192, 218, 238, 259, 307, 330, 348, 358, 374, 380, 421, 423, 446, 450, 494, 508, 523, 538, 584, 618, 628, 645, 704, 734, 767, 797, 879, 902, 919, 940, 948, 964, 982, 986, 988, 1004, 1046, 1086, 1137, 1179, 1211, 1234, 1252, 1276, 1281, 1320, 1330, 1350, 1371, 1394, 1438, 1444, 1455, 1470, 1478, 1485, 1489, 1611, 1646, 1656, 1680, 1749, 3046, 3054, 3118, 3163, 3163, 3170, 3172, 3185, 3193, 3219, 3839
Zero-point energy: 134.8 kcal/mol
Entropy at 298.15 K (vibrations below 60 cm^-1 counted as 60): 589.3 J/(mol K)
Rotational constants (GHz): 0.506, 0.235, 0.203

CC(=O)c1cc(F)cnc1/C=C(\C=N/O)S(C)(=O)=O, C11H11FN2O4S:

Frequencies (harmonic, cm-1): 23, 36, 44, 52, 65, 70, 126, 152, 159, 175, 178, 184, 211, 230, 246, 292, 325, 359, 370, 384, 418, 429, 438, 461, 484, 499, 517, 541, 569, 579, 624, 634, 700, 710, 760, 787, 824, 887, 907, 914, 918, 943, 945, 956, 979, 984, 990, 1045, 1052, 1084, 1182, 1203, 1229, 1255, 1286, 1321, 1328, 1352, 1356, 1378, 1392, 1397, 1442, 1458, 1462, 1478, 1485, 1490, 1605, 1645, 1677, 1694, 1746, 3048, 3058, 3120, 3165, 3169, 3173, 3193, 3201, 3203, 3219, 3837
Zero-point energy: 135.1 kcal/mol
Entropy at 298.15 K (vibrations below 60 cm^-1 counted as 60): 588.4 J/(mol K)
Rotational constants (GHz): 0.591, 0.226, 0.192

CC(=O)C[C@](N)(O)C(C)C, C7H15NO2:

Frequencies (harmonic, cm-1): 45, 64, 99, 118, 151, 226, 242, 252, 279, 323, 340, 360, 362, 450, 467, 485, 502, 554, 567, 614, 790, 832, 856, 894, 916, 936, 969, 982, 988, 1009, 1096, 1111, 1163, 1183, 1200, 1216, 1268, 1279, 1351, 1359, 1390, 1401, 1404, 1420, 1438, 1470, 1474, 1486, 1499, 1503, 1512, 1526, 1666, 1758, 3017, 3034, 3038, 3045, 3051, 3097, 3102, 3105, 3118, 3138, 3146, 3166, 3498, 3581, 3768
Zero-point energy: 138.3 kcal/mol
Entropy at 298.15 K (vibrations below 60 cm^-1 counted as 60): 446.5 J/(mol K)
Rotational constants (GHz): 2.088, 0.841, 0.794

CS(=O)(=O)COC(=O)c1cccc([N+](=O)[O-])c1, C9H9NO6S:

Frequencies (harmonic, cm-1): 12, 26, 32, 47, 75, 129, 149, 180, 204, 219, 221, 246, 293, 334, 357, 401, 426, 430, 459, 476, 498, 529, 561, 663, 675, 698, 727, 732, 777, 789, 828, 836, 892, 956, 960, 968, 974, 1010, 1016, 1018, 1050, 1107, 1112, 1154, 1186, 1191, 1284, 1292, 1312, 1347, 1354, 1366, 1386, 1392, 1445, 1453, 1460, 1475, 1516, 1597, 1636, 1667, 1789, 3067, 3093, 3171, 3172, 3190, 3208, 3228, 3237, 3238
Zero-point energy: 115.8 kcal/mol
Entropy at 298.15 K (vibrations below 60 cm^-1 counted as 60): 532.5 J/(mol K)
Rotational constants (GHz): 1.182, 0.176, 0.163